**Calculated conformers (isolated molecules, atoms numbered as in the SMILES, hydrogens last, ±0.004 eV)**

O=C(O)CCc1cccc(O)c1

conformer: shape | ΔE (eV)
- 1: O1-C2-O3-H13 1°; O1-C2-C4-C5 23°; C2-C4-C5-C6 71°; C4-C5-C6-C7 84°; C9-C10-O11-H21 -179° | 0.000
- 2: O1-C2-O3-H13 1°; O1-C2-C4-C5 25°; C2-C4-C5-C6 72°; C4-C5-C6-C7 -96°; C9-C10-O11-H21 0° | 0.021
- 3: O1-C2-O3-H13 -1°; O1-C2-C4-C5 -25°; C2-C4-C5-C6 -72°; C4-C5-C6-C7 -82°; C9-C10-O11-H21 0° | 0.028
- 4: O1-C2-O3-H13 0°; O1-C2-C4-C5 2°; C2-C4-C5-C6 -179°; C4-C5-C6-C7 91°; C9-C10-O11-H21 0° | 0.031
- 5: O1-C2-O3-H13 0°; O1-C2-C4-C5 2°; C2-C4-C5-C6 -180°; C4-C5-C6-C7 -87°; C9-C10-O11-H21 180° | 0.034

O=C(O)Cc1cccc(C[C@@H]2CO2)c1

- 1: O1-C2-O3-H15 1°; O1-C2-C4-C5 16°; C2-C4-C5-C6 116°; C8-C9-C10-C11 -88°; C9-C10-C11-C12 -92° | 0.000
- 2: O1-C2-O3-H15 -2°; O1-C2-C4-C5 92°; C2-C4-C5-C6 100°; C8-C9-C10-C11 91°; C9-C10-C11-C12 -95° | 0.005
- 3: O1-C2-O3-H15 -2°; O1-C2-C4-C5 97°; C2-C4-C5-C6 -85°; C8-C9-C10-C11 -85°; C9-C10-C11-C12 -95° | 0.006
- 4: O1-C2-O3-H15 0°; O1-C2-C4-C5 -10°; C2-C4-C5-C6 -114°; C8-C9-C10-C11 94°; C9-C10-C11-C12 -94° | 0.006
- 5: O1-C2-O3-H15 2°; O1-C2-C4-C5 -97°; C2-C4-C5-C6 92°; C8-C9-C10-C11 93°; C9-C10-C11-C12 -95° | 0.007

O=C(O)Cc1cccc(Cc2ccc(Cl)cc2)c1

- 1: O1-C2-O3-H19 0°; O1-C2-C4-C5 -15°; C2-C4-C5-C6 -113°; C8-C9-C10-C11 79°; C9-C10-C11-C12 48° | 0.000
- 2: O1-C2-O3-H19 -1°; O1-C2-C4-C5 91°; C2-C4-C5-C6 106°; C8-C9-C10-C11 115°; C9-C10-C11-C12 -68° | 0.016
- 3: O1-C2-O3-H19 2°; O1-C2-C4-C5 -97°; C2-C4-C5-C6 86°; C8-C9-C10-C11 120°; C9-C10-C11-C12 -62° | 0.017
- 4: O1-C2-O3-H19 2°; O1-C2-C4-C5 -89°; C2-C4-C5-C6 -109°; C8-C9-C10-C11 -61°; C9-C10-C11-C12 120° | 0.018
- 5: O1-C2-O3-H19 -2°; O1-C2-C4-C5 98°; C2-C4-C5-C6 -82°; C8-C9-C10-C11 66°; C9-C10-C11-C12 -115° | 0.019

O=C(O)c1cccc(CCc2ccccc2)c1

- 1: O1-C2-O3-H18 0°; O1-C2-C4-C5 179°; C7-C8-C9-C10 92°; C8-C9-C10-C11 -63°; C9-C10-C11-C12 -82° | 0.000
- 2: O1-C2-O3-H18 0°; O1-C2-C4-C5 2°; C7-C8-C9-C10 -96°; C8-C9-C10-C11 62°; C9-C10-C11-C12 82° | 0.005
- 3: O1-C2-O3-H18 0°; O1-C2-C4-C5 1°; C7-C8-C9-C10 84°; C8-C9-C10-C11 63°; C9-C10-C11-C12 83° | 0.005
- 4: O1-C2-O3-H18 0°; O1-C2-C4-C5 1°; C7-C8-C9-C10 92°; C8-C9-C10-C11 -64°; C9-C10-C11-C12 93° | 0.005
- 5: O1-C2-O3-H18 0°; O1-C2-C4-C5 -179°; C7-C8-C9-C10 82°; C8-C9-C10-C11 63°; C9-C10-C11-C12 83° | 0.012

O=CCc1cccc(-c2ccc([N+](=O)[O-])cc2)c1

- 1: O1-C2-C3-C4 114°; C2-C3-C4-C5 106°; C7-C8-C9-C10 38°; C11-C12-N13-O14 1° | 0.000
- 2: O1-C2-C3-C4 -119°; C2-C3-C4-C5 73°; C7-C8-C9-C10 -39°; C11-C12-N13-O14 179° | 0.005
- 3: O1-C2-C3-C4 9°; C2-C3-C4-C5 119°; C7-C8-C9-C10 39°; C11-C12-N13-O14 180° | 0.008
- 4: O1-C2-C3-C4 5°; C2-C3-C4-C5 -71°; C7-C8-C9-C10 141°; C11-C12-N13-O14 0° | 0.026
- 5: O1-C2-C3-C4 -3°; C2-C3-C4-C5 77°; C7-C8-C9-C10 -39°; C11-C12-N13-O14 0° | 0.028

O=CCc1cccc(C(=O)OO)c1

- 1: O1-C2-C3-C4 -118°; C2-C3-C4-C5 75°; C7-C8-C9-O10 180°; C8-C9-O11-O12 -180°; C9-O11-O12-H20 0°; hydrogen bond O12-H···O10 1.83 Å | 0.000
- 2: O1-C2-C3-C4 128°; C2-C3-C4-C5 97°; C7-C8-C9-O10 -179°; C8-C9-O11-O12 -180°; C9-O11-O12-H20 0°; hydrogen bond O12-H···O10 1.82 Å | 0.017
- 3: O1-C2-C3-C4 1°; C2-C3-C4-C5 -88°; C7-C8-C9-O10 -179°; C8-C9-O11-O12 180°; C9-O11-O12-H20 0°; hydrogen bond O12-H···O10 1.82 Å | 0.018
- 4: O1-C2-C3-C4 -125°; C2-C3-C4-C5 -98°; C7-C8-C9-O10 3°; C8-C9-O11-O12 -180°; C9-O11-O12-H20 0°; hydrogen bond O12-H···O10 1.83 Å | 0.018
- 5: O1-C2-C3-C4 -2°; C2-C3-C4-C5 -99°; C7-C8-C9-O10 3°; C8-C9-O11-O12 -180°; C9-O11-O12-H20 0°; hydrogen bond O12-H···O10 1.82 Å | 0.022